Tautomers (calculated, gas phase, 298.15 K, machine-learned potential, ±2 kJ/mol):

tautomer A: tautomer B | ΔH (A to B) (kJ/mol) | ΔG (A to B) (kJ/mol)
C#CCC(C=C)SC=COC(=C)O: C#CCC(C=C)SC=COC(C)=O | -116 | -118
CC(C)CN(C)C(=O)C=CO: CC(C)CN(C)C(=O)CC=O | 16 | 13
CC(C)CN(C)C(O)=CC=O: CC(C)CN(C)C(=O)CC=O | 0 | -4